# Computed heats of reaction (gas phase, 298.15 K, from a machine-learned potential, ±0.9 kcal/mol)

reaction	heat of reaction (kcal/mol)	Gibbs energy of reaction (kcal/mol)
C=CC=C(C(=O)[N+](=O)[O-])c1ccc([N+](=O)[O-])cc1 + O[N+](=O)[O-] = C=CC=C(C(=O)[N+](=O)[O-])c1ccc([N+](=O)[O-])c([N+](=O)[O-])c1 + O	-17.6	-15.9
C=CC=C(C(=O)[N+](=O)[O-])c1ccc([N+](=O)[O-])cc1 + O[N+](=O)[O-] = C=CC=C(C(=O)[N+](=O)[O-])c1ccc([N+](=O)[O-])cc1[N+](=O)[O-] + O	-24.7	-22.4
C=CC=C(C(=O)[N+](=O)[O-])c1ccc([N+](=O)[O-])cc1 + [H][H] = CCC=C(C(=O)[N+](=O)[O-])c1ccc([N+](=O)[O-])cc1	-26.2	-17.9
C=CC=C(C(=O)[N+](=O)[O-])c1ccc([N+](=O)[O-])cc1 + [H][H] = C=CCC(C(=O)[N+](=O)[O-])c1ccc([N+](=O)[O-])cc1	-22.4	-13.8
C=CC=C(C(=O)[N+](=O)[O-])c1ccc([N+](=O)[O-])cc1 + BrBr = C=CC(Br)C(Br)(C(=O)[N+](=O)[O-])c1ccc([N+](=O)[O-])cc1	-10.8	1.5
C=CC=C(C(=O)[N+](=O)[O-])c1ccc([N+](=O)[O-])cc1 + 3 [H][H] = C=CC=C(C(N)=O)c1ccc([N+](=O)[O-])cc1 + 2 O	-127.8	-125.0
C=CC=C(C(=O)[N+](=O)[O-])c1ccc([N+](=O)[O-])cc1 + Cl = C=CC(Cl)C(C(=O)[N+](=O)[O-])c1ccc([N+](=O)[O-])cc1	-6.5	4.4
C=CC=C(C(=O)[N+](=O)[O-])c1ccc([N+](=O)[O-])cc1 + ClCl = C=CC=C(C(=O)[N+](=O)[O-])c1ccc([N+](=O)[O-])c(Cl)c1 + Cl	-21.5	-20.8
C=CC=C(C(=O)[N+](=O)[O-])c1ccccc1 + O = C=CC=C(C(=O)O)c1ccccc1 + O=[NH+][O-]	-8.8	-9.6
C=CC=C(C(=O)[N+](=O)[O-])c1ccccc1 + O[N+](=O)[O-] = C=CC=C(C(=O)[N+](=O)[O-])c1ccc([N+](=O)[O-])cc1 + O	-29.2	-27.7
C=CC=C(C(=O)[N+](=O)[O-])c1ccccc1 + 3 [H][H] = C=CC=C(C(N)=O)c1ccccc1 + 2 O	-127.4	-124.4
C=CC=C(C(=O)[N+](=O)[O-])c1ccccc1 + [H][H] = CCC=C(C(=O)[N+](=O)[O-])c1ccccc1	-26.2	-17.9
C=CC=C(C(=O)[N+](=O)[O-])c1ccccc1 + Br = C=CCC(Br)(C(=O)[N+](=O)[O-])c1ccccc1	-3.1	8.4
C=CC=C(C(=O)[N+](=O)[O-])c1ccccc1 + C=CC=C = C=CC1CC=CCC1(C(=O)[N+](=O)[O-])c1ccccc1	-30.7	-14.9
C=CC=C(C(=O)[N+](=O)[O-])c1ccccc1 + O[N+](=O)[O-] = C=CC=C(C(=O)[N+](=O)[O-])c1ccccc1[N+](=O)[O-] + O	-27.3	-24.9
C=CC=C(C(=O)[N+](=O)[O-])c1ccccc1 + Cl = C=CC(Cl)C(C(=O)[N+](=O)[O-])c1ccccc1	-6.9	3.9
C=CC=C(C(=O)[Si](C)(C)C)S(C)=O + C = C=C(C(=O)[Si](C)(C)C)S(C)=O + C=CC	6.7	4.4
C=CC=C(C(=O)[Si](C)(C)C)S(C)=O + BrBr = C=CC(Br)C(Br)(C(=O)[Si](C)(C)C)S(C)=O	-20.7	-8.2
C=CC=C(C(=O)[Si](C)(C)C)S(C)=O + [H][H] = C=CCC(C(=O)[Si](C)(C)C)S(C)=O	-25.8	-16.9
C=CC=C(C(=O)[Si](C)(C)C)S(C)=O + [H][H] = CCC=C(C(=O)[Si](C)(C)C)S(C)=O	-25.9	-17.9
C=CC=C(C(=O)[Si](C)(C)C)S(C)=O + O = C=CC(O)C(C(=O)[Si](C)(C)C)S(C)=O	-6.4	5.4
C=CC=C(C(=O)[Si](C)(C)C)S(C)=O + C = C=C + CC=C(C(=O)[Si](C)(C)C)S(C)=O	9.3	7.9
C=CC=C(C(=O)[Si](C)(C)C)S(C)=O + Br = C=CC(Br)C(C(=O)[Si](C)(C)C)S(C)=O	-11.9	-0.2
C=CC=C(C(=O)[Si](C)(C)C)S(C)=O + C=CC=C = C=CC1CC=CCC1(C(=O)[Si](C)(C)C)S(C)=O	-37.6	-21.6